# Effects of one substituent (calculated, gas phase, 298.15 K, ±0.5 kcal/mol)

## Bond dissociation enthalpy

| substituent | molecule | product | bond dissociation enthalpy (kcal/mol) |
| --- | --- | --- | --- |
| formyl | CP(C)(=O)CCCCC=O | CP(C)(=O)[CH]CCCC=O + [H] | 95.3 |
| acetyl | CC(=O)CCCCP(C)(C)=O | CC(=O)CCC[CH]P(C)(C)=O + [H] | 96.0 |
| amino | CP(C)(=O)CCCCN | CP(C)(=O)[CH]CCCN + [H] | 96.3 |
| H | CCCCP(C)(C)=O | CCC[CH]P(C)(C)=O + [H] | 98.4 |
| chloro | CP(C)(=O)CCCCCl | CP(C)(=O)[CH]CCCCl + [H] | 98.8 |

| substituent | molecule | product | bond dissociation enthalpy (kcal/mol) |
| --- | --- | --- | --- |
| phenyl | C=CCOC(=O)C(N)c1ccccc1 | C=CCOC(=O)[C](N)c1ccccc1 + [H] | 74.5 |
| hydroxy | C=CCOC(=O)C(N)O | C=CCOC(=O)[C](N)O + [H] | 78.1 |
| aminomethyl | C=CCOC(=O)C(N)CN | C=CCOC(=O)[C](N)CN + [H] | 78.9 |
| methyl | C=CCOC(=O)C(C)N | C=CCOC(=O)[C](C)N + [H] | 79.1 |
| nitro | C=CCOC(=O)C(N)[N+](=O)[O-] | C=CCOC(=O)[C](N)[N+](=O)[O-] + [H] | 81.3 |

## Deprotonation enthalpy

| substituent | molecule | product | deprotonation enthalpy (kcal/mol) |
| --- | --- | --- | --- |
| nitro | CCC(O)C(=O)OC[N+](=O)[O-] | CCC(O)C(=O)O[CH-][N+](=O)[O-] | 347.6 |
| formyl | CCC(O)C(=O)OCC=O | CCC(O)C(=O)O[CH-]C=O | 351.5 |
| carboxy | CCC(O)C(=O)OCC(=O)O | CCC(O)C(=O)O[CH-]C(=O)O | 357.2 |
| cyano | CCC(O)C(=O)OCC#N | CCC(O)C(=O)O[CH-]C#N | 357.8 |
| carbamoyl | CCC(O)C(=O)OCC(N)=O | CCC(O)C(=O)O[CH-]C(N)=O | 363.4 |